Distorted molecules: computed positions (bohr), displacements from the relaxed shape (bohr), forces (hartree/bohr, ±0.00018) and work on the way back, half of force times distance (hartree); atoms in the order of the SMILES, hydrogens last

C=C[C@H](N/C=C/P(C)C)C(N)=O:

atom x y z dx dy dz Fx Fy Fz work
C1 5.315 5.462 2.362 0.000 0.000 0.000 -0.0652 0.0291 0.0341 0.0000
C2 5.203 3.396 0.935 0.000 0.000 0.000 -0.0088 0.0025 0.0035 0.0000
C3 2.800 1.984 0.422 0.000 0.000 0.000 -0.0007 -0.0009 -0.0005 0.0000
N4 3.136 -0.662 1.067 0.000 0.000 0.000 -0.0001 -0.0005 -0.0006 0.0000
C5 1.013 -2.183 1.324 0.000 0.000 0.000 0.0008 0.0002 0.0004 0.0000
C6 -1.336 -1.638 0.534 0.000 0.000 0.000 -0.0006 -0.0002 -0.0001 0.0000
P7 -3.824 -3.940 0.894 0.000 0.000 0.000 0.0001 0.0003 0.0000 0.0000
C8 -6.252 -1.951 2.388 0.000 0.000 0.000 -0.0003 -0.0006 -0.0003 0.0000
C9 -5.102 -3.933 -2.339 0.000 0.000 0.000 -0.0001 -0.0005 0.0001 0.0000
C10 2.105 2.327 -2.375 0.000 0.000 0.000 0.0002 0.0000 0.0000 0.0000
N11 3.131 0.590 -3.952 0.000 0.000 0.000 0.0003 0.0000 0.0003 0.0000
O12 0.843 4.113 -3.067 0.000 0.000 0.000 -0.0002 0.0001 -0.0001 0.0000
H13 7.080 6.449 2.652 0.000 0.000 0.000 -0.0038 0.0032 0.0030 0.0000
H14 3.141 6.460 3.513 -0.501 0.230 0.264 0.0760 -0.0351 -0.0404 0.0284
H15 6.887 2.662 0.027 0.000 0.000 0.000 0.0012 0.0011 0.0005 0.0000
H16 1.247 2.837 1.487 0.000 0.000 0.000 0.0008 0.0004 0.0000 0.0000
H17 4.465 -0.960 2.393 0.000 0.000 0.000 0.0002 -0.0002 0.0005 0.0000
H18 1.401 -3.997 2.192 0.000 0.000 0.000 0.0000 0.0000 -0.0001 0.0000
H19 -1.759 0.172 -0.340 0.000 0.000 0.000 0.0001 0.0001 0.0000 0.0000
H20 -6.524 -0.181 1.367 0.000 0.000 0.000 0.0000 0.0002 -0.0001 0.0000
H21 -5.701 -1.533 4.325 0.000 0.000 0.000 0.0000 0.0001 0.0002 0.0000
H22 -8.039 -2.978 2.430 0.000 0.000 0.000 0.0003 0.0003 0.0001 0.0000
H23 -3.783 -4.882 -3.601 0.000 0.000 0.000 0.0000 0.0000 0.0000 0.0000
H24 -5.427 -2.018 -3.024 0.000 0.000 0.000 -0.0001 0.0004 -0.0001 0.0000
H25 -6.884 -4.966 -2.373 0.000 0.000 0.000 0.0002 0.0000 0.0000 0.0000
H26 3.770 -1.033 -3.206 0.000 0.000 0.000 0.0000 -0.0001 0.0000 0.0000
H27 2.590 0.633 -5.768 0.000 0.000 0.000 -0.0002 -0.0001 -0.0005 0.0000

Sum of the work: 0.0284 hartree. Energy above the relaxed shape: 0.0383 hartree

N#CCc1nccc(CCl)n1:

atom x y z dx dy dz Fx Fy Fz work
N1 5.120 4.068 3.498 -0.033 0.022 0.001 0.0346 0.0463 -0.0066 0.0001
C2 3.881 2.340 3.728 0.043 0.017 -0.036 -0.0457 -0.0594 0.0083 0.0016
C3 2.184 0.135 4.155 0.002 -0.020 -0.025 0.0120 0.0092 0.0199 0.0003
C4 0.350 -0.311 2.081 0.035 -0.048 0.016 -0.0348 0.0029 -0.0139 0.0008
N5 -1.929 -1.224 2.780 -0.025 0.022 0.037 -0.0018 -0.0066 -0.0047 0.0001
C6 -3.611 -1.703 0.923 -0.092 -0.023 0.063 0.0494 0.0249 -0.0262 0.0034
C7 -3.003 -1.157 -1.635 -0.041 -0.011 0.009 -0.0047 -0.0067 0.0147 -0.0002
C8 -0.617 -0.143 -2.113 -0.020 -0.015 0.010 -0.0219 -0.0072 -0.0049 -0.0002
C9 0.340 0.574 -4.690 -0.045 -0.028 -0.005 0.0288 0.0240 0.0068 0.0010
Cl10 -1.659 -0.107 -7.208 0.072 -0.045 -0.009 -0.0100 -0.0037 -0.0086 0.0002
N11 0.998 0.286 -0.266 -0.057 -0.021 -0.002 0.0210 0.0016 0.0105 0.0006
H12 3.352 -1.573 4.350 0.000 -0.042 -0.030 -0.0017 0.0056 0.0025 0.0002
H13 1.132 0.431 5.962 -0.019 0.034 0.020 0.0098 -0.0039 -0.0156 0.0003
H14 -5.384 -2.446 1.401 -0.056 0.032 0.015 -0.0205 -0.0090 0.0098 -0.0005
H15 -4.315 -1.546 -3.164 -0.017 -0.045 -0.023 0.0022 0.0016 0.0044 0.0001
H16 2.165 -0.414 -5.022 0.032 -0.007 0.031 -0.0128 0.0083 0.0029 0.0002
H17 0.728 2.688 -4.708 -0.049 0.072 0.001 -0.0039 -0.0276 0.0009 0.0009

Sum of the work: 0.0089 hartree. Energy above the relaxed shape: 0.0089 hartree

CCc1ccc(B(O)O)[nH]1:

atom x y z dx dy dz Fx Fy Fz work
C1 4.960 -1.979 1.773 -0.072 -0.014 0.017 0.0563 0.0206 -0.0442 0.0025
C2 3.566 -2.688 -0.655 -0.011 -0.111 0.008 -0.0300 0.0506 0.0005 0.0026
C3 0.711 -1.806 -0.502 -0.171 -0.046 0.064 0.1650 0.0056 -0.0200 0.0149
C4 -1.362 -3.074 -0.564 -0.038 0.081 -0.107 -0.0341 -0.1050 0.0062 0.0039
C5 -3.282 -1.424 -0.382 0.081 0.009 -0.037 -0.1063 0.0062 0.0167 0.0046
C6 -2.381 0.934 -0.277 0.002 -0.058 0.110 0.0263 0.0657 -0.0169 0.0028
B7 -3.640 3.659 -0.407 -0.009 0.055 -0.094 -0.0129 -0.0762 0.0220 0.0031
O8 -6.204 3.757 -0.099 0.001 -0.016 0.068 0.0103 -0.0107 -0.0061 0.0001
O9 -2.024 5.543 -0.456 0.015 -0.115 -0.058 -0.0256 0.1319 0.0018 0.0078
N10 0.307 0.662 -0.466 0.098 -0.061 0.052 -0.0379 0.0620 0.0055 0.0036
H11 5.078 0.029 2.284 0.069 -0.028 0.142 -0.0098 -0.0037 -0.0069 0.0008
H12 4.209 -2.969 3.232 0.021 -0.047 -0.136 -0.0230 -0.0278 0.0478 0.0028
H13 7.018 -2.546 1.605 0.020 0.010 0.006 -0.0216 0.0026 0.0015 0.0002
H14 3.701 -4.656 -0.913 0.089 -0.049 0.091 -0.0019 -0.0241 -0.0054 -0.0003
H15 4.411 -1.721 -2.326 -0.103 -0.029 -0.049 -0.0041 -0.0086 0.0110 -0.0001
H16 -1.480 -5.122 -0.522 -0.059 0.065 -0.061 0.0000 0.0058 -0.0016 -0.0002
H17 -5.340 -1.864 -0.057 0.004 0.017 0.191 0.0270 0.0044 -0.0102 0.0009
H18 -6.747 5.441 -0.152 0.116 -0.016 0.001 -0.0155 0.0221 0.0003 0.0011
H19 -3.079 7.438 -0.289 -0.228 0.165 0.038 0.0520 -0.0858 -0.0087 0.0132
H20 1.470 2.248 -0.720 0.062 0.055 -0.136 -0.0143 -0.0357 0.0068 0.0019

Sum of the work: 0.0663 hartree. Energy above the relaxed shape: 0.0702 hartree